# Bond dissociation enthalpies (computed, gas phase, 298.15 K, machine-learned potential, ±3 kJ/mol)

## N#Cc1ccc(C2CCC=CC2CCO)cc1

bond: radicals formed | bond dissociation enthalpy (kJ/mol)
- C-C: [C]#N + OCCC1C=CCCC1c1cc[c]cc1 | 562.0
- C-C: N#Cc1cc[c]cc1 + OCCC1[CH]CCC=C1 | 429.8
- C-C: N#Cc1ccc(C2[CH]C=CCC2)cc1 + [CH2]CO | 308.2
- C-C: [CH2]C1C=CCCC1c1ccc(C#N)cc1 + [CH2]O | 362.9
- C-O: [CH2]CC1C=CCCC1c1ccc(C#N)cc1 + [OH] | 391.0
- C-H: N#Cc1[c]cc(C2CCC=CC2CCO)cc1 + [H] | 477.1
- C-H: N#Cc1c[c]c(C2CCC=CC2CCO)cc1 + [H] | 470.0
- C-H: N#Cc1ccc([C]2CCC=CC2CCO)cc1 + [H] | 362.4
- C-H: N#Cc1ccc(C2[CH]CC=CC2CCO)cc1 + [H] | 413.6
- C-H: N#Cc1ccc(C2C[CH]C=CC2CCO)cc1 + [H] | 352.7
- C-H: N#Cc1ccc(C2CC[C]=CC2CCO)cc1 + [H] | 457.8
- C-H: N#Cc1ccc(C2CCC=[C]C2CCO)cc1 + [H] | 454.8
- C-H: N#Cc1ccc(C2CCC=C[C]2CCO)cc1 + [H] | 341.6
- C-H: N#Cc1ccc(C2CCC=CC2[CH]CO)cc1 + [H] | 413.1
- C-H: N#Cc1ccc(C2CCC=CC2C[CH]O)cc1 + [H] | 395.8
- O-H: N#Cc1ccc(C2CCC=CC2CC[O])cc1 + [H] | 436.6

## c1ccc(Cc2ccncn2)cc1

- C-C: [c]1ccccc1 + [CH2]c1ccncn1 | 388.3
- C-C: [CH2]c1ccccc1 + [c]1ccncn1 | 365.5
- C-H: [c]1ccc(Cc2ccncn2)cc1 + [H] | 472.6
- C-H: [c]1cccc(Cc2ccncn2)c1 + [H] | 471.1
- C-H: [c]1ccccc1Cc1ccncn1 + [H] | 470.8
- C-H: [CH](c1ccccc1)c1ccncn1 + [H] | 343.4
- C-H: [c]1cncnc1Cc1ccccc1 + [H] | 476.7
- C-H: [c]1cc(Cc2ccccc2)ncn1 + [H] | 445.0
- C-H: [c]1nccc(Cc2ccccc2)n1 + [H] | 453.9